## Geometry, calculated (isolated molecules, Å, at the energy minimum)

28
C8H15N3O2
H -0.148 -4.236 -0.537
H -2.210 -0.621 0.109
C -1.211 -0.207 0.270
H -1.417 -3.144 -1.096
H -0.999 -0.211 1.335
H -2.029 1.728 -0.289
C 0.796 3.266 2.226
C 0.146 -0.402 -1.656
N -0.207 -0.956 -0.464
H 1.776 -3.322 0.632
H 0.823 2.109 -0.060
H 1.634 3.431 1.552
O 0.907 -0.879 -2.478
C 1.576 -2.345 0.195
C -0.341 -3.259 -0.976
C -0.611 0.912 -1.762
N -0.082 1.980 0.357
H 0.145 -3.195 -1.952
H 1.867 -1.580 0.912
H 2.160 -2.229 -0.721
H 1.143 2.717 3.099
N 0.139 -2.245 -0.040
C -0.331 2.492 1.591
H 0.011 1.696 -2.189
H -1.457 0.755 -2.431
H 0.409 4.223 2.566
C -1.083 1.196 -0.339
O -1.404 2.324 2.146
SMILES: CC(=O)N[C@H]1CC(=O)N(N(C)C)C1

21
C6H10N2O2S
H -1.686 0.052 0.180
O 0.294 1.880 -1.726
H 0.472 -1.131 1.817
C -1.098 -0.547 -0.521
H 1.959 3.702 -0.710
C 0.402 -0.408 -0.228
H 0.943 -0.627 -1.150
N -1.321 -1.974 -0.310
C 1.224 3.285 -0.026
H -3.475 -2.576 0.252
H 0.386 3.977 0.025
H 1.665 3.184 0.963
N 0.787 0.904 0.239
C -0.375 -2.561 0.507
C 0.732 1.979 -0.594
S -2.705 -2.777 -0.831
H 1.209 0.998 1.145
O -0.392 -3.693 0.922
H 1.667 -1.916 0.775
C 0.666 -1.494 0.804
H -1.353 -0.258 -1.535
SMILES: CC(=O)N[C@H]1CC(=O)N(S)C1